Reaction enthalpies from bond strengths (calculated, isolated molecules, 298.15 K, bond dissociation enthalpies in kcal/mol, ±0.5 kcal/mol):

C=CC(CF)S(C)=O + OO (hydrogen peroxide) -> C=CC(O)S(C)=O + OCF
Broken: C-C in C=CC(CF)S(C)=O 76.5, O-O in OO (hydrogen peroxide) 50.1
Formed: C-O in C=CC(O)S(C)=O 84.1, C-O in OCF 103.1
ΔH = 126.6 - 187.2 = -60.6 kcal/mol